# Bond strengths, computed (isolated molecules, 298.15 K, from a machine-learned potential, ±0.02 eV)

## CCCOP(OC)OC

bond: radicals formed; bond dissociation enthalpy (eV)
- C-H: [CH2]CCOP(OC)OC + [H]; 4.419
- C-H: C[CH]COP(OC)OC + [H]; 4.325
- C-H: [CH2]OP(OC)OCCC + [H]; 4.247
- C-H: CC[CH]OP(OC)OC + [H]; 4.198
- O-P: CCC[O] + CO[P]OC; 4.151
- O-P: CCCO[P]OC + C[O]; 4.133
- C-C: [CH3] + [CH2]COP(OC)OC; 3.939
- C-C: [CH2]C + [CH2]OP(OC)OC; 3.824
- C-O: [CH2]CC + COP([O])OC; 2.576
- C-O: CCCOP([O])OC + [CH3]; 2.485

## COP(OC)OCBr

- C-H: [CH2]OP(OC)OCBr + [H]; 4.284
- C-H: COP(OC)O[CH]Br + [H]; 4.231
- O-P: C[O] + CO[P]OCBr; 4.139
- O-P: CO[P]OC + [O]CBr; 4.079
- C-Br: [CH2]OP(OC)OC + [Br]; 2.989
- C-O: [CH3] + COP([O])OCBr; 2.580
- C-O: COP([O])OC + [CH2]Br; 2.526